Reaction thermochemistry, computed (gas phase, 298.15 K, from a machine-learned potential, ±0.02 eV):

reaction	type	ΔH (eV)	ΔG (eV)
CC1CCCC(Br)O1 + chlorine, ClCl = ClCC1CCCC(Br)O1 + hydrogen chloride, Cl	chlorination of a saturated carbon	-1.172	-1.151
CC1CCCC(Br)O1 = CC1CCC=CO1 + hydrogen bromide, Br	loss of hydrogen bromide	0.743	0.262
CC1CCCC(Br)O1 + hydrogen chloride, Cl = CC1CCCC(Cl)O1 + hydrogen bromide, Br	exchange of bromine for chlorine	0.079	0.079
CC1CCCC(Br)O1 + ammonia, N = CC1CCCC(N)O1 + hydrogen bromide, Br	exchange of bromine for amino	0.054	0.080